# Computed proton affinities (gas phase, 298.15 K, ±1.8 kJ/mol)

## CN(C=O)CN

ion formed	atom	proton affinity (kJ/mol)
CN(C=[OH+])CN	O	914.0
CN(C=O)C[NH3+]	N	913.2

## CN(C=O)CS

ion formed	atom	proton affinity (kJ/mol)
CN(C=[OH+])CS	O	867.7